## Isomers, computed (isolated molecules, 298.15 K)

### C4H6F3N5 (±0.02 eV)

isomer	ΔH relative to the lowest isomer listed (eV)
NNc1[nH]c(N)nc1C(F)(F)F	0.000
CN(CC(F)(F)F)c1nn[nH]n1	0.663
CN(C)c1nnn(C(F)(F)F)n1	1.115

### C7H9Br (±0.008 eV)

isomer	ΔH relative to the lowest isomer listed (eV)
C=C(/C=C/Br)C1CC1	0.000
C=C(/C=C\Br)C1CC1	0.130

### C8H15F2N (±0.009 eV)

isomer	ΔH relative to the lowest isomer listed (eV)
CC(C)/C=C/N(C)CC(F)F	0.000
CC(C)/C=C\N(C)CC(F)F	0.174

### C10H14N2O (±0.01 eV)

isomer	ΔH relative to the lowest isomer listed (eV)
COCC/N=C/c1ccc(N)cc1	0.000
COCC/N=C\c1ccc(N)cc1	0.233

### C5H9OP (±0.014 eV)

isomer	ΔH relative to the lowest isomer listed (eV)
C#CCP(C)(C)=O	0.000
C#CCC[P@H]OC	1.822
C#CC[P@H]CCO	1.961

### C8H15NO2 (±0.009 eV)

isomer	ΔH relative to the lowest isomer listed (eV)
COCN(C)/C=C/CC(C)=O	0.000
COCN(C)/C=C\CC(C)=O	0.135

### C16H22BN5O2 (±0.015 eV)

isomer	ΔH relative to the lowest isomer listed (eV)
COB(O)c1ccc(/N=N/C2CCCCC2)c(Cn2nccn2)c1	0.000
COB(O)c1ccc(/N=N\C2CCCCC2)c(Cn2nccn2)c1	0.333

### C10H16N4 (±0.01 eV)

isomer	ΔH relative to the lowest isomer listed (eV)
C[C@H](c1ncncn1)[C@@H]1CCCNC1	0.000
C[C@H](c1ncncn1)[C@H]1CCCNC1	0.000